## Computed reaction thermochemistry (gas phase, 298.15 K, ±0.6 kcal/mol)

| reaction | type | reaction enthalpy (kcal/mol) |
| --- | --- | --- |
| NCC(CC(N)=O)c1ccc([N+](=O)[O-])cc1 → N#CCC(CN)c1ccc([N+](=O)[O-])cc1 + O (water) | reverse of the addition of water to the C≡N bond | 17.7 |
| N#CCC(Cl)(CN)c1ccc([N+](=O)[O-])cc1 + Cl (hydrogen chloride) → N#CCC(CN)c1ccc([N+](=O)[O-])cc1 + ClCl (chlorine) | reverse of the chlorination of a saturated carbon | 28.1 |
| NC(=O)C1(Cl)OCOO1 + Cl (hydrogen chloride) → NC(=O)C1OCOO1 + ClCl (chlorine) | reverse of the chlorination of a saturated carbon | 29.8 |
| NC(=O)C1OOC(Cl)O1 + Cl (hydrogen chloride) → NC(=O)C1OCOO1 + ClCl (chlorine) | reverse of the chlorination of a saturated carbon | 32.6 |
| ClCC#CC1CCC(Cl)C1 + Cl (hydrogen chloride) → CC#CC1CCC(Cl)C1 + ClCl (chlorine) | reverse of the chlorination of a saturated carbon | 24.6 |
| C#CC1CCC(Cl)C1 + CC (ethane) → CC#CC1CCC(Cl)C1 + C (methane) | reverse of the exchange of groups with methane | -6.6 |
| COC(O)C1SCC(C)C(CO)S1 → CC1CSC(C=O)SC1CO + CO (methanol) | reverse of the addition of methanol to the carbonyl group | 9.3 |
| CC1CSC(C=NO)SC1CO + O (water) → CC1CSC(C=O)SC1CO + NO (hydroxylamine) | reverse of the oxime formation | 11.2 |
| COC(Cl)C(Cl)CC(=O)O + Cl (hydrogen chloride) → COC(Cl)CCC(=O)O + ClCl (chlorine) | reverse of the chlorination of a saturated carbon | 27.5 |
| COC(=O)CCC(Cl)OC + O (water) → COC(Cl)CCC(=O)O + CO (methanol) | reverse of the esterification with methanol | 4.9 |
| C=C(C)BCC1CC=CCC1 → C=CCBC(=C)C + C=CC=C (1,3-butadiene) | reverse of the Diels-Alder reaction with 1,3-butadiene | 39.2 |
| C=C(C)BCCCBr → C=CCBC(=C)C + Br (hydrogen bromide) | reverse of the addition of hydrogen bromide to the C=C bond | 16.7 |
| CC(=O)NC1CC(=O)N(C(O)Cl)C1 + Cl (hydrogen chloride) → CC(=O)NC1CC(=O)N(CO)C1 + ClCl (chlorine) | reverse of the chlorination of a saturated carbon | 34.1 |
| CC(=O)NC1CN(CO)C(=O)C1Cl + Cl (hydrogen chloride) → CC(=O)NC1CC(=O)N(CO)C1 + ClCl (chlorine) | reverse of the chlorination of a saturated carbon | 27.0 |
| NC(=O)c1nocc1Cl + Cl (hydrogen chloride) → NC(=O)c1ccon1 + ClCl (chlorine) | reverse of the chlorination of the aromatic ring | 21.6 |
| NC(=O)c1cc(Cl)on1 + Cl (hydrogen chloride) → NC(=O)c1ccon1 + ClCl (chlorine) | reverse of the chlorination of the aromatic ring | 25.4 |